**Conformers, calculated (isolated molecules, atoms numbered as in the SMILES, hydrogens last, machine-learned potential, ±0.1 kcal/mol)**

**CCCNS(=O)(=O)c1cccc(C(=O)O)c1**

{"conformer": "1", "shape": "C1-C2-C3-N4 179°; C2-C3-N4-S5 167°; C3-N4-S5-O6 -52°; N4-S5-C8-C9 91°; C11-C12-C13-O14 0°", "relative_energy_kcal_per_mol": 0.00}
{"conformer": "2", "shape": "C1-C2-C3-N4 179°; C2-C3-N4-S5 169°; C3-N4-S5-O6 175°; N4-S5-C8-C9 -93°; C11-C12-C13-O14 0°", "relative_energy_kcal_per_mol": 0.05}
{"conformer": "3", "shape": "C1-C2-C3-N4 65°; C2-C3-N4-S5 -162°; C3-N4-S5-O6 -176°; N4-S5-C8-C9 92°; C11-C12-C13-O14 0°", "relative_energy_kcal_per_mol": 0.07}
{"conformer": "4", "shape": "C1-C2-C3-N4 179°; C2-C3-N4-S5 166°; C3-N4-S5-O6 -51°; N4-S5-C8-C9 93°; C11-C12-C13-O14 -177°", "relative_energy_kcal_per_mol": 0.21}
{"conformer": "5", "shape": "C1-C2-C3-N4 -65°; C2-C3-N4-S5 156°; C3-N4-S5-O6 163°; N4-S5-C8-C9 114°; C11-C12-C13-O14 1°", "relative_energy_kcal_per_mol": 0.69}

**CCc1cc(C2CC2)no1**

{"conformer": "1", "shape": "C1-C2-C3-C4 116°; C4-C5-C6-C7 33°", "relative_energy_kcal_per_mol": 0.00}
{"conformer": "2", "shape": "C1-C2-C3-C4 -4°; C4-C5-C6-C7 -174°", "relative_energy_kcal_per_mol": 0.17}
{"conformer": "3", "shape": "C1-C2-C3-C4 114°; C4-C5-C6-C7 -133°", "relative_energy_kcal_per_mol": 0.28}
{"conformer": "4", "shape": "C1-C2-C3-C4 113°; C4-C5-C6-C7 -163°", "relative_energy_kcal_per_mol": 0.28}